# Reaction enthalpies from bond strengths (calculated, gas phase, 298.15 K, bond dissociation enthalpies in kJ/mol, machine-learned potential, ±2 kJ/mol)

NCC1CC(C(=O)O)CO1 + bromine (BrBr) -> O=C(O)Br + NCC1CC(Br)CO1: ΔH -1.5 kJ/mol
  broken: C-C in NCC1CC(C(=O)O)CO1 385.1, Br-Br in bromine (BrBr) 192.5
  formed: C-Br in O=C(O)Br 287.7, C-Br in NCC1CC(Br)CO1 291.4

CSCC(=O)OCC(C)C + hydrogen fluoride (F) -> CSCC(=O)OCF + propane (CCC): ΔH 50.7 kJ/mol
  broken: C-C in CSCC(=O)OCC(C)C 372.8, F-H in hydrogen fluoride (F) 570.3
  formed: C-F in CSCC(=O)OCF 480.6, C-H in propane (CCC) 411.8

C#CCC1CC1CC + chlorine (ClCl) -> C#CCC1CC1CCCl + hydrogen chloride (Cl): ΔH -121.7 kJ/mol
  broken: C-H in C#CCC1CC1CC 424.3, Cl-Cl in chlorine (ClCl) 242.0
  formed: C-Cl in C#CCC1CC1CCCl 356.9, H-Cl in hydrogen chloride (Cl) 431.1

CC(=O)OCCc1ccc(F)cc1 + chlorine (ClCl) -> Fc1ccc(CCl)cc1 + CC(=O)OCCl: ΔH -70.2 kJ/mol
  broken: C-C in CC(=O)OCCc1ccc(F)cc1 325.9, Cl-Cl in chlorine (ClCl) 242.0
  formed: C-Cl in Fc1ccc(CCl)cc1 299.7, C-Cl in CC(=O)OCCl 338.4